# Reaction thermochemistry, calculated (gas phase, 298.15 K, machine-learned potential, ±0.03 eV)

reaction: type, reaction enthalpy (eV), Gibbs energy of reaction (eV), log10 K
CSCC(=O)C(=O)CS(C)(=O)=O + [H][H] -> CSCC(=O)C(O)CS(C)(=O)=O: hydrogenation of the C=O bond, -0.864, -0.485, 8.2
CCC1CCCC1Br + C -> CC + CC1CCCC1Br: exchange of groups with methane, 0.132, 0.089, -1.5
COC(CCF)=NC[SiH3] + ClCl -> COC(CCF)=NC([SiH3])Cl + Cl: chlorination of a saturated carbon, -1.234, -1.209, 20.4
COC(=O)Cc1cccc(C(=O)N=[N+]=[N-])c1 + ClCl -> COC(=O)Cc1cc(Cl)cc(C(=O)N=[N+]=[N-])c1 + Cl: chlorination of the aromatic ring, -1.237, -1.214, 20.5
N#CCC1CCC(OC(F)(F)F)CC1 + C -> C#N + CCC1CCC(OC(F)(F)F)CC1: exchange of groups with methane, 0.458, 0.426, -7.2
CC(C)c1nc(C(F)(F)F)co1 + C -> Cc1coc(C(C)C)n1 + FC(F)F: exchange of groups with methane, 0.096, 0.014, -0.2
Nc1ccc(C(Cl)CCC(F)F)cc1 + O -> Nc1ccc(C(O)CCC(F)F)cc1 + Cl: exchange of chlorine for hydroxyl, 0.178, 0.191, -3.2
CP(C)C1C(=O)NC(=O)C1CF + ClCl -> CP(C)C1(Cl)C(=O)NC(=O)C1CF + Cl: chlorination of a saturated carbon, -1.045, -0.994, 16.8